Reaction thermochemistry (calculated, isolated molecules, 298.15 K, ±0.9 kcal/mol)

{"reaction": "CC(=O)OCCc1ccc(C(F)(F)F)cc1 + nitric acid, O[N+](=O)[O-] → CC(=O)OCCc1ccc(C(F)(F)F)cc1[N+](=O)[O-] + water, O", "type": "nitration of the aromatic ring with nitric acid", "reaction_enthalpy_kcal_per_mol": -26.6, "gibbs_energy_of_reaction_kcal_per_mol": -24.6, "log10_k": 18.1}
{"reaction": "CC(=O)OCCc1ccc(C(F)(F)F)cc1 + methane, C → ethyl acetate, CCOC(C)=O + Cc1ccc(C(F)(F)F)cc1", "type": "exchange of groups with methane", "reaction_enthalpy_kcal_per_mol": 2.4, "gibbs_energy_of_reaction_kcal_per_mol": -1.2, "log10_k": 0.9}
{"reaction": "CC(=O)OCCc1ccc(C(F)(F)F)cc1 + nitric acid, O[N+](=O)[O-] → CC(=O)OCCc1ccc(C(F)(F)F)c([N+](=O)[O-])c1 + water, O", "type": "nitration of the aromatic ring with nitric acid", "reaction_enthalpy_kcal_per_mol": -22.1, "gibbs_energy_of_reaction_kcal_per_mol": -20.3, "log10_k": 14.9}
{"reaction": "CC(=O)OCCc1ccc(C(F)(F)F)cc1 + chlorine, ClCl → CC(=O)OCCc1ccc(C(F)(F)F)c(Cl)c1 + hydrogen chloride, Cl", "type": "chlorination of the aromatic ring", "reaction_enthalpy_kcal_per_mol": -26.2, "gibbs_energy_of_reaction_kcal_per_mol": -25.3, "log10_k": 18.6}
{"reaction": "CC(=O)c1cccc(C(=O)OCC(C)C)c1 + hydrogen, [H][H] → CC(C)COC(=O)c1cccc(C(C)O)c1", "type": "hydrogenation of the C=O bond", "reaction_enthalpy_kcal_per_mol": -12.3, "gibbs_energy_of_reaction_kcal_per_mol": -3.7, "log10_k": 2.7}
{"reaction": "CC(=O)c1cccc(C(=O)OCC(C)C)c1 + hydroxylamine, NO → CC(=NO)c1cccc(C(=O)OCC(C)C)c1 + water, O", "type": "oxime formation", "reaction_enthalpy_kcal_per_mol": -10.1, "gibbs_energy_of_reaction_kcal_per_mol": -9.0, "log10_k": 6.6}
{"reaction": "CC(=O)c1cccc(C(=O)OCC(C)C)c1 + chlorine, ClCl → CC(=O)c1cc(Cl)cc(C(=O)OCC(C)C)c1 + hydrogen chloride, Cl", "type": "chlorination of the aromatic ring", "reaction_enthalpy_kcal_per_mol": -28.6, "gibbs_energy_of_reaction_kcal_per_mol": -27.9, "log10_k": 20.5}
{"reaction": "CC(=O)c1cccc(C(=O)OCC(C)C)c1 + methylamine, CN → CN=C(C)c1cccc(C(=O)OCC(C)C)c1 + water, O", "type": "imine formation with methylamine", "reaction_enthalpy_kcal_per_mol": -0.1, "gibbs_energy_of_reaction_kcal_per_mol": 1.3, "log10_k": -1.0}
{"reaction": "NCCCOP(=O)(O)O + methane, C → CCCOP(=O)(O)O + methylamine, CN", "type": "exchange of groups with methane", "reaction_enthalpy_kcal_per_mol": 10.8, "gibbs_energy_of_reaction_kcal_per_mol": 6.4, "log10_k": -4.7}
{"reaction": "NCCCOP(=O)(O)O + methane, C → CCCN + methyl phosphate, COP(=O)(O)O", "type": "exchange of groups with methane", "reaction_enthalpy_kcal_per_mol": 12.4, "gibbs_energy_of_reaction_kcal_per_mol": 7.5, "log10_k": -5.5}
{"reaction": "NCCCOP(=O)(O)O + chlorine, ClCl → NC(Cl)CCOP(=O)(O)O + hydrogen chloride, Cl", "type": "chlorination of a saturated carbon", "reaction_enthalpy_kcal_per_mol": -32.6, "gibbs_energy_of_reaction_kcal_per_mol": -32.2, "log10_k": 23.6}
{"reaction": "NCCCOP(=O)(O)O + water, O → NCCCO + phosphoric acid, O=P(O)(O)O", "type": "hydrolysis of the phosphate", "reaction_enthalpy_kcal_per_mol": 7.3, "gibbs_energy_of_reaction_kcal_per_mol": 4.7, "log10_k": -3.5}